**Bond dissociation enthalpy by substituent (computed, gas phase, 298.15 K, from a machine-learned potential, ±0.5 kcal/mol)**

substituent      molecule                   product                           bond dissociation enthalpy (kcal/mol)
aminomethyl      NCc1cc(C(=O)O)n[nH]1       NCC1=CC(C(=O)O)=N[N]1 + [H]       110.3
methoxycarbonyl  COC(=O)c1cc(C(=O)O)n[nH]1  COC(=O)C1=CC(C(=O)O)=N[N]1 + [H]  114.9
hydroxymethyl    O=C(O)c1cc(CO)[nH]n1       O=C(O)C1=N[N]C(CO)=C1 + [H]       111.3
methyl           Cc1cc(C(=O)O)n[nH]1        CC1=CC(C(=O)O)=N[N]1 + [H]        107.1
bromo            O=C(O)c1cc(Br)[nH]n1       O=C(O)C1=N[N]C(Br)=C1 + [H]       106.1